Enthalpies of isomers, computed (isolated molecules, 298.15 K)

C3H6N2O3 (±0.008 eV):

isomer: relative enthalpy (eV)
- N/C(CC(=O)O)=N\O: 0.000
- N/C(CC(=O)O)=N/O: 0.180

C8H12O3 (±0.009 eV):

- COC(=O)/C(C)=C/CC(C)=O: 0.028
- COC(=O)/C(C)=C\CC(C)=O: 0.000

C8H15NO2 (±0.02 eV):

- CO/N=C(\O)C1CCCCC1: 1.569
- C=C[C@@H](COC)OC/C=C\N: 2.536
- CC(=O)N1CCC(CO)CC1: 0.000
- NC[C@@H]1C[C@H](CO)CCC1=O: 0.325

C11H16BN3O5 (±0.04 eV):

- Cc1ncc([N+](=O)[O-])c(B(O)O)c1C(C)(C)CC(N)=O: 0.000
- O=C[C@@H]1CCCc2c([C@H](B(O)O)[N+](=O)[O-])c[nH]c2NC1: 0.856